Calculated proton affinities of C#CCC(CC=C)=NO (isolated molecules, 298.15 K, machine-learned potential, ±2 kJ/mol)

ion formed: atom | proton affinity (kJ/mol)
C#CCC(CC=C)=[NH+]O: N | 892
C#CCC(CC=C)=N[OH2+]: O | 791